Molecules relaxed and distorted, computed positions (Å). Atoms in the order of the SMILES, hydrogens last

# O=C(O)c1cccc(/C=C\Oc2ccccc2)c1

2.894 eV higher:
atom x y z
O1 3.238 -3.381 3.415
C2 2.789 -2.346 3.839
O3 3.116 -1.869 5.059
C4 1.844 -1.468 3.109
C5 1.333 -0.301 3.673
C6 0.448 0.474 2.934
C7 0.280 -0.085 1.817
C8 0.586 -1.071 1.070
C9 0.256 -1.533 -0.277
C10 -0.484 -0.944 -1.223
O11 -1.149 0.232 -1.030
C12 -1.447 0.977 -2.148
C13 -2.588 1.769 -2.077
C14 -2.925 2.575 -3.155
C15 -2.132 2.587 -4.299
C16 -0.992 1.797 -4.353
C17 -0.636 0.990 -3.275
C18 1.472 -1.846 1.823
H19 3.723 -2.515 5.437
H20 1.624 -0.012 4.672
H21 0.042 1.378 3.363
H22 -0.618 0.711 1.095
H23 0.672 -2.491 -0.562
H24 -0.634 -1.403 -2.192
H25 -3.195 1.737 -1.183
H26 -3.811 3.189 -3.103
H27 -2.400 3.212 -5.139
H28 -0.362 1.810 -5.232
H29 0.268 0.400 -3.305
H30 1.887 -2.757 1.414

Relaxed:
atom x y z
O1 3.238 -3.381 3.415
C2 2.789 -2.346 3.839
O3 3.116 -1.869 5.059
C4 1.844 -1.468 3.109
C5 1.333 -0.301 3.673
C6 0.448 0.474 2.934
C7 0.073 0.099 1.650
C8 0.586 -1.071 1.070
C9 0.256 -1.533 -0.277
C10 -0.484 -0.944 -1.223
O11 -1.149 0.232 -1.030
C12 -1.447 0.977 -2.148
C13 -2.588 1.769 -2.077
C14 -2.925 2.575 -3.155
C15 -2.132 2.587 -4.299
C16 -0.992 1.797 -4.353
C17 -0.636 0.990 -3.275
C18 1.472 -1.846 1.823
H19 3.723 -2.515 5.437
H20 1.624 -0.012 4.672
H21 0.042 1.378 3.363
H22 -0.618 0.711 1.095
H23 0.672 -2.491 -0.562
H24 -0.634 -1.403 -2.192
H25 -3.195 1.737 -1.183
H26 -3.811 3.189 -3.103
H27 -2.400 3.212 -5.139
H28 -0.362 1.810 -5.232
H29 0.268 0.400 -3.305
H30 1.887 -2.757 1.414

# C[C@@H](COC(F)(F)F)OC(=O)C[S@](C)=O

Relaxed:
atom x y z
C1 -1.755 -1.225 -0.242
C2 -0.385 -0.908 -0.800
C3 -0.444 -0.591 -2.269
O4 0.905 -0.488 -2.744
C5 1.030 -0.020 -3.991
F6 0.578 1.233 -4.117
F7 2.308 -0.035 -4.319
F8 0.356 -0.756 -4.884
O9 0.130 0.279 -0.164
C10 0.729 0.097 1.015
O11 0.940 -0.976 1.526
C12 1.058 1.417 1.652
S13 -0.242 1.828 2.873
C14 0.229 0.628 4.122
O15 -1.525 1.362 2.300
H16 -2.441 -0.399 -0.428
H17 -2.148 -2.129 -0.703
H18 -1.692 -1.374 0.832
H19 0.314 -1.724 -0.623
H20 -0.955 -1.393 -2.801
H21 -0.967 0.351 -2.430
H22 1.047 2.219 0.920
H23 2.013 1.372 2.171
H24 1.204 0.895 4.525
H25 0.243 -0.366 3.683
H26 -0.530 0.703 4.898

11.883 eV higher:
atom x y z
C1 -1.760 -1.266 -0.223
C2 -0.455 -0.798 -0.826
C3 -0.445 -0.694 -2.280
O4 0.970 -0.633 -2.620
C5 1.073 0.021 -4.307
F6 0.548 1.284 -3.994
F7 2.393 -0.142 -4.420
F8 0.223 -0.838 -4.804
O9 0.096 0.374 -0.104
C10 0.713 0.276 0.979
O11 0.731 -0.967 1.478
C12 0.976 1.552 1.601
S13 -0.129 1.841 2.957
C14 0.047 0.674 4.219
O15 -1.617 1.364 2.288
H16 -2.271 -0.339 -0.458
H17 -2.228 -1.986 -0.559
H18 -1.694 -1.391 0.935
H19 0.340 -1.682 -0.600
H20 -0.900 -1.411 -2.731
H21 -0.718 0.321 -2.514
H22 1.060 2.110 0.929
H23 1.986 1.210 2.213
H24 1.277 0.666 4.635
H25 0.464 -0.194 3.821
H26 -0.407 0.568 4.940

# C=C(C)CN(C)/C=C\C=O

Relaxed:
atom x y z
C1 -2.964 0.677 0.083
C2 -1.697 0.768 0.487
C3 -1.232 0.320 1.839
C4 -0.639 1.333 -0.427
N5 0.422 0.376 -0.709
C6 0.041 -0.797 -1.459
C7 1.589 0.456 -0.029
C8 2.620 -0.422 0.126
C9 2.756 -1.810 -0.271
O10 3.766 -2.459 -0.050
H11 -3.735 0.281 0.729
H12 -3.262 1.007 -0.904
H13 -0.453 -0.439 1.754
H14 -0.799 1.155 2.394
H15 -2.054 -0.092 2.420
H16 -0.178 2.208 0.033
H17 -1.093 1.645 -1.368
H18 -0.205 -1.643 -0.812
H19 -0.834 -0.557 -2.057
H20 0.854 -1.087 -2.123
H21 1.714 1.420 0.450
H22 3.478 -0.040 0.663
H23 1.907 -2.300 -0.767

0.300 eV higher:
atom x y z
C1 -2.964 0.677 0.083
C2 -1.697 0.768 0.487
C3 -1.232 0.320 1.839
C4 -0.685 1.245 -0.472
N5 0.422 0.376 -0.709
C6 0.041 -0.797 -1.459
C7 1.589 0.456 -0.029
C8 2.620 -0.422 0.126
C9 2.756 -1.810 -0.271
O10 3.766 -2.459 -0.050
H11 -3.735 0.281 0.729
H12 -3.262 1.007 -0.904
H13 -0.453 -0.439 1.754
H14 -0.799 1.155 2.394
H15 -2.054 -0.092 2.420
H16 -0.178 2.208 0.033
H17 -1.093 1.645 -1.368
H18 -0.205 -1.643 -0.812
H19 -0.834 -0.557 -2.057
H20 0.854 -1.087 -2.123
H21 1.714 1.420 0.450
H22 3.478 -0.040 0.663
H23 1.907 -2.300 -0.767

# C#C/C=C/C=C/CF

Relaxed:
atom x y z
C1 4.097 0.321 -1.351
C2 3.066 0.389 -0.724
C3 1.868 0.483 0.035
C4 0.691 -0.025 -0.378
C5 -0.525 0.073 0.401
C6 -1.695 -0.427 -0.014
C7 -2.967 -0.345 0.757
F8 -2.783 0.314 1.959
H9 4.999 0.255 -1.906
H10 1.928 0.988 0.991
H11 0.639 -0.528 -1.335
H12 -0.473 0.575 1.359
H13 -1.763 -0.933 -0.971
H14 -3.728 0.199 0.194
H15 -3.352 -1.341 0.981

0.183 eV higher:
atom x y z
C1 4.094 0.283 -1.341
C2 3.076 0.393 -0.718
C3 1.863 0.481 -0.004
C4 0.708 -0.034 -0.364
C5 -0.522 0.077 0.418
C6 -1.696 -0.406 -0.003
C7 -2.942 -0.314 0.779
F8 -2.770 0.294 1.953
H9 4.993 0.244 -1.926
H10 1.932 0.996 1.003
H11 0.649 -0.511 -1.327
H12 -0.486 0.625 1.342
H13 -1.754 -0.905 -0.944
H14 -3.730 0.172 0.181
H15 -3.351 -1.316 1.003

# C[Si](C)(C)C1=C[C@@H]([SiH3])C1

5.228 eV higher:
atom x y z
C1 0.170 2.715 -1.242
Si2 -0.603 0.956 -1.097
C3 -0.262 -0.056 -2.570
C4 -2.531 0.864 -0.690
C5 0.144 0.063 0.413
C6 -0.443 -0.370 1.505
C7 0.891 -0.888 2.262
Si8 1.181 -2.703 2.213
C9 1.686 -0.137 0.752
H10 -0.461 2.875 -2.224
H11 -0.291 3.157 -0.498
H12 1.124 2.433 -1.683
H13 -0.543 0.337 -3.465
H14 0.765 -0.216 -2.737
H15 -0.541 -1.307 -2.599
H16 -2.853 -0.007 -0.501
H17 -3.085 1.381 -1.552
H18 -2.807 1.383 0.108
H19 -1.329 -0.588 1.945
H20 1.228 -0.257 2.972
H21 2.744 -2.765 2.745
H22 0.446 -3.105 3.527
H23 0.925 -3.312 0.960
H24 2.172 -0.892 0.153
H25 2.022 0.753 0.913

Relaxed:
atom x y z
C1 0.029 2.566 -1.316
Si2 -0.662 0.848 -1.064
C3 -0.263 -0.200 -2.558
C4 -2.505 0.918 -0.782
C5 0.133 0.099 0.437
C6 -0.338 -0.412 1.595
C7 1.008 -0.821 2.151
Si8 1.294 -2.659 2.312
C9 1.582 -0.185 0.836
H10 -0.395 3.036 -2.206
H11 -0.189 3.206 -0.461
H12 1.113 2.534 -1.442
H13 -0.706 0.223 -3.462
H14 0.815 -0.260 -2.715
H15 -0.641 -1.216 -2.441
H16 -2.912 -0.076 -0.591
H17 -3.019 1.326 -1.653
H18 -2.746 1.549 0.075
H19 -1.340 -0.522 1.993
H20 1.308 -0.303 3.065
H21 2.702 -2.938 2.669
H22 0.422 -3.244 3.353
H23 0.992 -3.302 1.016
H24 2.128 -0.867 0.180
H25 2.191 0.702 1.008

# CC(=O)OC(=O)C[SiH3]

Relaxed:
atom x y z
C1 1.047 1.697 -2.016
C2 0.626 0.771 -0.920
O3 1.110 -0.303 -0.686
O4 -0.374 1.332 -0.189
C5 -1.049 0.630 0.826
O6 -1.452 1.277 1.742
C7 -1.253 -0.831 0.637
Si8 0.107 -1.843 1.502
H9 1.846 1.239 -2.588
H10 1.379 2.638 -1.585
H11 0.194 1.912 -2.657
H12 -1.268 -1.102 -0.414
H13 -2.208 -1.072 1.099
H14 -0.530 -2.565 2.622
H15 0.679 -2.825 0.572
H16 1.144 -0.956 2.053

6.715 eV higher:
atom x y z
C1 1.197 1.565 -1.982
C2 0.534 0.972 -0.948
O3 1.173 -0.257 -0.692
O4 -0.379 1.338 -0.379
C5 -1.109 0.589 0.892
O6 -1.561 1.267 1.727
C7 -1.384 -0.786 0.614
Si8 0.266 -1.817 1.488
H9 1.906 1.215 -2.693
H10 1.410 2.771 -1.476
H11 0.071 1.926 -2.730
H12 -1.241 -1.162 -0.440
H13 -2.085 -1.044 1.024
H14 -0.504 -2.428 2.593
H15 0.594 -2.746 0.612
H16 1.220 -0.916 1.987